Calculated positions (Å) and forces (eV/Å, ±0.009), distorted molecules. Atoms in the order of the SMILES, hydrogens last

**C(=C/[C@@H]1CO1)/[C@H]1C[C@@H]1c1cccs1**

Energy above the relaxed shape: 1.390 eV

atom x y z Fx Fy Fz
C1 -0.743 1.730 -0.011 -1.988 0.640 -0.602
C2 -2.074 1.753 -0.177 -0.039 0.987 0.361
C3 -2.818 0.605 -0.673 -3.535 0.737 -1.504
C4 -4.147 0.860 -1.515 3.124 0.923 1.940
O5 -4.192 0.523 -0.156 0.382 -0.811 -0.050
C6 0.206 0.736 -0.347 -2.577 -2.815 0.590
C7 1.514 1.039 -0.782 4.447 0.381 -4.894
C8 1.397 0.570 0.566 0.519 -0.802 2.372
C9 1.832 -0.789 1.021 1.654 0.847 -4.291
C10 2.639 -1.647 0.259 0.732 0.140 0.075
C11 2.855 -2.924 0.921 -0.786 1.081 0.436
C12 2.137 -2.994 2.112 0.366 0.301 -0.136
S13 1.308 -1.475 2.376 -0.925 -2.218 2.965
H14 -0.364 2.639 0.284 1.148 1.960 0.863
H15 -2.608 2.743 0.075 0.594 -2.006 -0.462
H16 -2.364 -0.355 -0.904 0.030 0.221 0.430
H17 -4.381 0.187 -2.276 -0.609 -1.432 -0.714
H18 -4.353 1.881 -1.731 -0.228 0.693 -0.088
H19 -0.249 -0.221 -0.668 0.641 0.571 0.078
H20 1.849 2.074 -0.984 -0.529 -0.549 0.436
H21 2.011 0.374 -1.610 -1.134 1.052 1.783
H22 1.514 1.347 1.314 -0.205 -0.087 0.045
H23 3.168 -1.293 -0.676 -0.826 -0.677 1.252
H24 3.529 -3.700 0.581 -0.201 0.079 -0.067
H25 2.127 -3.786 2.889 -0.052 0.787 -0.817

**O=C(/C=C(\O)CF)CBr**

Energy above the relaxed shape: 5.442 eV

atom x y z Fx Fy Fz
O1 0.147 -1.589 1.211 0.084 -0.848 -5.466
C2 0.092 -1.239 -0.083 -1.279 0.895 7.249
C3 -0.045 0.221 -0.303 0.350 -4.337 -5.647
C4 -0.182 1.164 0.553 1.190 -6.016 8.099
O5 -0.181 0.645 1.886 -0.776 7.055 -0.558
C6 -0.178 2.523 0.598 -20.780 -7.890 -10.785
F7 -0.342 2.671 -0.855 0.726 1.724 0.204
C8 0.079 -2.266 -1.144 5.179 -2.444 4.038
Br9 1.842 -1.938 -1.972 0.274 0.074 -0.435
H10 -0.045 0.314 -1.363 0.031 1.255 -0.622
H11 -0.091 -0.258 1.913 0.516 -3.959 -0.448
H12 -1.232 2.855 0.872 1.671 -0.049 0.713
H13 0.447 2.968 0.855 17.269 11.961 7.341
H14 0.308 -3.332 -0.723 -1.090 2.172 -0.452
H15 -0.533 -2.286 -1.912 -3.366 0.408 -3.231

**O[C@H]1C[C@H]1/C=C/Cc1ccccc1**

Energy above the relaxed shape: 8.610 eV

atom x y z Fx Fy Fz
O1 2.017 -2.025 -1.165 -2.263 -1.475 -0.097
C2 0.905 -3.033 -0.973 5.248 -1.702 -1.292
C3 0.532 -3.505 0.479 4.881 17.908 -3.702
C4 -0.278 -2.582 -0.434 -7.249 -2.254 -0.473
C5 -0.594 -1.183 -0.242 1.616 1.233 1.097
C6 -1.722 -0.521 -0.407 -2.344 -4.762 -1.661
C7 -2.144 0.813 -0.343 5.140 1.202 12.326
C8 -0.753 1.768 -0.008 -5.802 -4.317 10.758
C9 -0.540 1.827 1.594 5.776 4.518 -6.028
C10 0.650 2.614 2.022 -5.108 -2.545 -12.746
C11 1.468 3.159 0.921 1.518 0.314 6.833
C12 1.127 2.999 -0.340 8.528 6.396 -2.753
C13 0.102 2.376 -0.724 -5.353 -3.081 -7.700
H14 1.637 -1.508 -1.903 0.582 -0.175 0.583
H15 0.972 -3.834 -1.756 -0.338 1.014 0.787
H16 1.126 -2.640 1.154 -1.352 -3.095 -1.203
H17 0.426 -4.331 0.757 -2.043 -12.230 3.873
H18 -1.216 -3.152 -0.873 1.708 1.117 0.690
H19 0.270 -0.624 0.050 0.499 0.529 0.295
H20 -2.563 -1.187 -0.773 0.687 0.470 0.459
H21 -2.339 1.221 -1.125 -3.855 4.269 -9.271
H22 -2.844 1.037 0.662 1.424 -0.494 -3.156
H23 -1.103 1.336 2.237 -2.744 -2.165 2.782
H24 0.914 2.652 2.895 2.786 0.634 9.328
H25 2.434 3.638 1.372 -1.784 -0.579 -1.674
H26 1.796 3.598 -1.178 -1.551 -1.784 2.158
H27 -0.267 2.156 -1.751 1.392 1.056 -0.211

**CC[C@H](Br)CCNC(C)=O**

Energy above the relaxed shape: 0.506 eV

atom x y z Fx Fy Fz
C1 0.403 1.876 2.308 -0.478 -0.333 -1.662
C2 1.636 1.169 1.694 -0.999 1.228 -0.341
C3 1.282 0.272 0.539 -1.087 -2.396 1.745
Br4 2.890 -0.751 0.047 0.125 0.012 -0.106
C5 0.673 0.903 -0.634 -1.435 0.965 -0.895
C6 0.335 -0.018 -1.809 1.306 0.750 -1.246
N7 -0.400 -1.189 -1.448 -0.455 0.534 -0.118
C8 -1.731 -1.087 -1.167 1.478 -3.268 0.498
C9 -2.420 -2.387 -0.790 3.130 -1.115 1.866
O10 -2.326 -0.070 -1.211 -1.485 2.887 -0.234
H11 -0.088 2.550 1.549 0.528 -0.575 0.894
H12 0.662 2.437 3.180 0.228 0.393 0.433
H13 -0.333 1.123 2.589 -0.091 0.057 0.071
H14 2.311 1.932 1.339 0.461 0.249 -0.099
H15 2.130 0.607 2.440 0.550 -0.602 0.764
H16 0.585 -0.563 0.937 1.045 1.263 -0.668
H17 -0.287 1.400 -0.337 0.745 -0.466 -0.008
H18 1.310 1.696 -1.008 0.269 0.245 -0.136
H19 -0.237 0.596 -2.557 0.450 -0.735 0.666
H20 1.306 -0.344 -2.296 -1.195 0.303 0.487
H21 0.100 -2.039 -1.340 0.029 -0.526 0.107
H22 -3.131 -2.575 -1.503 -1.885 -0.545 -1.562
H23 -2.860 -2.299 0.203 -0.149 0.164 -0.205
H24 -1.699 -3.294 -0.731 -1.087 1.513 -0.252